## Torsional profiles (calculated, gas phase, the rest relaxed at each angle, atoms numbered as in the SMILES, hydrogens last, ±0.4 kJ/mol)

### O=[N+]([O-])c1ccc(CF)cc1

O1-N2-C4-C5 angle (degrees): energy (kJ/mol)
0: 0
30: 4
60: 15
90: 23
120: 15
150: 4
180: 0
210: 4
240: 15
270: 23
300: 15
330: 4

### CC(=O)/C=C/Cl

C1-C2-C4-C5 angle (degrees): energy (kJ/mol)
0: 0
30: 5
60: 16
90: 25
120: 15
150: 4
180: 0
210: 4
240: 15
270: 25
300: 16
330: 5

### O=C1C=CC(=O)C(c2ccco2)=C1

C5-C7-C8-C9 angle (degrees): energy (kJ/mol)
0: 0
30: 5
60: 20
90: 30
120: 22
150: 19
180: 23
210: 19
240: 22
270: 30
300: 20
330: 5

### N#CCC(=N)O

C2-C3-C4-N5 angle (degrees): energy (kJ/mol)
0: 0
30: 4
60: 11
90: 11
120: 10
150: 12
180: 15
210: 12
240: 10
270: 11
300: 11
330: 4

### C[C@@H](Cl)N=O

C1-C2-N4-O5 angle (degrees): energy (kJ/mol)
0: 6
30: 8
60: 7
90: 4
120: 3
150: 6
180: 11
210: 4
240: 0
270: 4
300: 10
330: 9

### CC(O)(O)[SiH3]

C1-C2-O3-H9 angle (degrees): energy (kJ/mol)
0: 13
30: 11
60: 11
90: 13
120: 11
150: 3
180: 0
210: 3
240: 11
270: 13
300: 11
330: 11